Calculated geometry and vibrations (gas phase, Å, at the energy minimum):

Cl/C=C/C=C\C1CCC1, C8H11Cl

20
Cl/C=C/C=C\C1CCC1 C8H11Cl
H 2.049 0.496 -0.800
H 0.327 2.884 0.226
C -1.527 -1.196 -0.679
Cl 4.226 2.133 -1.563
H -0.060 -1.820 1.989
H 2.533 3.525 -0.653
H -1.333 -1.386 -1.732
H -2.453 -0.628 -0.581
H -0.794 -3.146 -0.019
H -1.590 -0.921 1.936
C 2.697 2.476 -0.848
C -0.836 -1.430 1.334
C 0.517 1.836 0.026
H -2.437 -2.849 0.579
C -0.440 0.945 0.339
H 0.569 -0.863 -0.220
C 1.803 1.523 -0.569
H -1.358 1.328 0.773
C -0.399 -0.527 0.152
C -1.494 -2.379 0.311

Frequencies (harmonic, cm-1): 30, 74, 123, 142, 157, 259, 279, 338, 430, 509, 568, 656, 752, 793, 794, 832, 864, 914, 937, 942, 957, 981, 1004, 1038, 1074, 1107, 1182, 1204, 1232, 1252, 1254, 1257, 1270, 1283, 1289, 1316, 1358, 1449, 1483, 1492, 1517, 1626, 1692, 3056, 3058, 3069, 3080, 3118, 3121, 3133, 3137, 3160, 3194, 3210
Zero-point energy: 442.9 kJ/mol
Entropy at 298.15 K (vibrations below 60 cm^-1 counted as 60): 407.3 J/(mol K)
Rotational constants (GHz): 3.726, 0.442, 0.420

Cl/C=C\C=C\C1CCC1, C8H11Cl

20
Cl/C=C\C=C\C1CCC1 C8H11Cl
C 1.384 -0.886 -0.007
H 2.939 -0.189 1.341
C -0.869 0.168 -0.299
C -2.099 0.274 0.640
H -1.170 1.670 -1.974
H -1.026 -0.629 -1.028
C 0.481 0.057 0.302
C -1.306 1.528 -0.905
H -3.288 2.106 0.032
H 1.141 -1.640 -0.746
C 2.695 -0.945 0.604
H -1.823 0.779 1.567
H -2.633 -0.643 0.878
C -2.727 1.264 -0.364
H -3.337 0.743 -1.100
H 0.740 0.808 1.046
H 4.612 -1.838 0.830
Cl 3.465 -3.131 -0.791
H -0.830 2.350 -0.370
C 3.649 -1.845 0.346

Frequencies (harmonic, cm-1): 37, 75, 105, 144, 164, 240, 343, 363, 422, 494, 617, 658, 727, 777, 786, 803, 862, 914, 937, 939, 952, 993, 1003, 1038, 1083, 1130, 1182, 1205, 1221, 1249, 1257, 1258, 1266, 1284, 1295, 1328, 1356, 1400, 1482, 1492, 1517, 1635, 1699, 3055, 3056, 3064, 3070, 3117, 3120, 3121, 3135, 3163, 3174, 3232
Zero-point energy: 442.9 kJ/mol
Entropy at 298.15 K (vibrations below 60 cm^-1 counted as 60): 406.3 J/(mol K)
Rotational constants (GHz): 4.520, 0.427, 0.416

Cl/C=C/C=C\Cc1ccccc1, C11H11Cl

23
Cl/C=C/C=C\Cc1ccccc1 C11H11Cl
H 2.167 0.939 -2.394
H 1.047 -1.901 -1.753
C -2.589 0.667 0.769
C 1.466 -1.103 -2.351
H -1.247 -0.042 -0.747
H -3.427 0.752 0.092
H 0.409 0.350 3.175
C 1.684 -1.321 -3.651
C -2.739 1.012 2.110
H 0.942 -1.427 0.267
C 1.599 0.487 -0.440
C -0.430 0.441 2.498
C -1.363 0.215 0.299
H 1.849 1.493 -0.125
C 1.055 -0.407 0.634
H 1.767 -0.448 1.460
C 1.771 0.176 -1.734
Cl 1.328 -2.824 -4.413
H -1.764 1.164 4.015
C -1.656 0.899 2.973
H 2.096 -0.580 -4.319
C -0.271 0.092 1.159
H -3.692 1.366 2.476

Frequencies (harmonic, cm-1): 15, 20, 97, 111, 128, 188, 248, 273, 366, 395, 410, 445, 486, 571, 611, 628, 710, 743, 757, 824, 842, 859, 863, 924, 938, 949, 988, 1001, 1005, 1008, 1020, 1050, 1098, 1134, 1172, 1199, 1206, 1224, 1246, 1281, 1309, 1326, 1338, 1365, 1437, 1484, 1491, 1532, 1625, 1633, 1653, 1694, 3046, 3094, 3149, 3169, 3169, 3172, 3186, 3192, 3195, 3207, 3211
Zero-point energy: 488.8 kJ/mol
Entropy at 298.15 K (vibrations below 60 cm^-1 counted as 60): 445.6 J/(mol K)
Rotational constants (GHz): 1.985, 0.283, 0.262

Cl/C=C/C=C\c1ccc(Cl)cc1, C10H8Cl2

20
Cl/C=C/C=C\c1ccc(Cl)cc1 C10H8Cl2
H -3.212 -0.475 -0.186
H 0.162 1.594 -2.385
H 2.653 0.475 1.730
C -1.591 -1.672 0.589
C -2.137 -0.488 -0.046
C 0.015 0.775 -0.406
H 2.601 1.989 -2.267
H -0.519 -1.813 0.614
Cl 4.468 1.518 -0.183
C 2.103 0.701 0.829
H -3.462 -2.544 1.123
C -1.434 0.560 -0.514
C -2.385 -2.611 1.112
H -1.982 1.327 -1.049
C 0.734 0.477 0.756
Cl -1.770 -4.045 1.839
H 0.215 0.095 1.624
C 2.763 1.235 -0.268
C 2.073 1.563 -1.428
C 0.705 1.339 -1.484

Frequencies (harmonic, cm-1): 32, 52, 93, 144, 163, 200, 247, 298, 324, 383, 408, 418, 465, 537, 599, 640, 697, 734, 764, 818, 828, 845, 863, 875, 958, 970, 988, 1003, 1034, 1097, 1121, 1124, 1198, 1213, 1234, 1267, 1310, 1318, 1334, 1425, 1445, 1529, 1604, 1623, 1646, 1680, 3152, 3170, 3182, 3192, 3198, 3208, 3213, 3215
Zero-point energy: 389.3 kJ/mol
Entropy at 298.15 K (vibrations below 60 cm^-1 counted as 60): 445.4 J/(mol K)
Rotational constants (GHz): 1.395, 0.262, 0.227

Cl/C=C\C=C/c1ccc(Cl)cc1, C10H8Cl2

20
Cl/C=C\C=C/c1ccc(Cl)cc1 C10H8Cl2
C -1.290 1.703 0.394
H 2.979 -1.252 0.014
Cl -1.266 4.801 -0.137
H -0.310 -3.966 -0.288
H -1.871 -2.139 0.301
H -2.066 2.358 0.767
H 0.392 3.969 -1.608
C 1.034 -0.407 0.381
H 0.313 1.628 -1.088
C 1.915 -1.432 0.059
Cl 2.509 -3.983 -0.597
C 1.418 -2.703 -0.190
C -0.360 2.284 -0.552
H 1.425 0.574 0.609
H -2.130 0.106 1.428
C -0.344 -0.637 0.453
C -1.307 0.418 0.796
C -0.287 3.583 -0.867
C -0.810 -1.937 0.228
C 0.057 -2.968 -0.103

Frequencies (harmonic, cm-1): 32, 42, 87, 128, 155, 200, 274, 313, 360, 368, 417, 472, 534, 557, 638, 643, 700, 744, 756, 768, 795, 821, 845, 866, 952, 971, 989, 1001, 1034, 1073, 1121, 1124, 1197, 1202, 1227, 1268, 1310, 1333, 1353, 1426, 1451, 1529, 1602, 1620, 1645, 1680, 3156, 3180, 3183, 3188, 3195, 3212, 3214, 3231
Zero-point energy: 389.9 kJ/mol
Entropy at 298.15 K (vibrations below 60 cm^-1 counted as 60): 442.7 J/(mol K)
Rotational constants (GHz): 2.456, 0.228, 0.213

Cl/C=C\C=C\c1ccc(Cl)cc1, C10H8Cl2

20
Cl/C=C\C=C\c1ccc(Cl)cc1 C10H8Cl2
H -0.017 0.614 1.748
C -2.644 1.440 -0.965
Cl -4.097 2.980 0.709
Cl 3.889 -1.921 1.965
H -1.923 2.072 2.286
C 1.522 -0.981 0.099
C -0.599 0.300 -0.306
C -0.745 0.837 0.980
C -1.814 1.660 1.294
C 0.508 -0.574 -0.687
C 3.606 -2.312 0.309
H 0.490 -0.921 -1.715
H 4.354 -2.964 -0.111
C 2.562 -1.854 -0.391
C -1.566 0.617 -1.265
H 1.588 -0.664 1.132
H -1.471 0.213 -2.264
C -2.759 1.956 0.317
H 2.501 -2.175 -1.424
H -3.385 1.679 -1.712

Frequencies (harmonic, cm-1): 22, 56, 67, 135, 158, 174, 264, 295, 330, 393, 411, 446, 486, 528, 615, 645, 705, 711, 739, 783, 832, 836, 859, 883, 936, 963, 981, 1000, 1032, 1116, 1123, 1128, 1199, 1215, 1244, 1289, 1316, 1327, 1348, 1381, 1437, 1530, 1608, 1631, 1645, 1682, 3142, 3165, 3180, 3185, 3196, 3213, 3214, 3233
Zero-point energy: 389.0 kJ/mol
Entropy at 298.15 K (vibrations below 60 cm^-1 counted as 60): 448.1 J/(mol K)
Rotational constants (GHz): 2.374, 0.213, 0.196